Electron affinities of radicals, computed (gas phase, 298.15 K, ±1.8 kJ/mol):

radical        anion           electron affinity (kJ/mol)
C=CC(=O)OC[S]  C=CC(=O)OC[S-]  235.6